## Bond dissociation enthalpies, computed (isolated molecules, 298.15 K, machine-learned potential, ±1.8 kJ/mol)

### CC(=O)OCCCBr

bond	radicals formed	bond dissociation enthalpy (kJ/mol)
C-Br	[CH2]CCOC(C)=O + bromine atom, [Br]	300
C-C	[CH2]OC(C)=O + [CH2]CBr	367
C-O	CC([O])=O + [CH2]CCBr	375
C-C	[CH2]COC(C)=O + [CH2]Br	381
C-C	methyl radical, [CH3] + O=[C]OCCCBr	395
C-H	CC(=O)OC[CH]CBr + hydrogen atom, [H]	410
C-H	CC(=O)O[CH]CCBr + hydrogen atom, [H]	411
C-H	[CH2]C(=O)OCCCBr + hydrogen atom, [H]	412
C-H	CC(=O)OCC[CH]Br + hydrogen atom, [H]	415
C-O	acetyl radical, C[C]=O + [O]CCCBr	417

### COC(C)C#N

bond	radicals formed	bond dissociation enthalpy (kJ/mol)
C-O	methoxy radical, C[O] + C[CH]C#N	320
C-C	CO[CH]C#N + methyl radical, [CH3]	330
C-H	CO[C](C)C#N + hydrogen atom, [H]	358
C-O	methyl radical, [CH3] + CC([O])C#N	365
C-H	[CH2]OC(C)C#N + hydrogen atom, [H]	411
C-H	[CH2]C(C#N)OC + hydrogen atom, [H]	437
C-C	C[CH]OC + [C]#N	477

### Fc1cc(S)n[nH]1

bond	radicals formed	bond dissociation enthalpy (kJ/mol)
S-H	Fc1cc([S])n[nH]1 + hydrogen atom, [H]	340
C-S	Fc1c[c]n[nH]1 + sulfanyl radical, [SH]	384
N-H	FC1=CC(S)=N[N]1 + hydrogen atom, [H]	393
C-H	Fc1[c]c(S)n[nH]1 + hydrogen atom, [H]	513
C-F	fluorine atom, [F] + Sc1c[c][nH]n1	535

### C#CC(C)(C)CSC

bond	radicals formed	bond dissociation enthalpy (kJ/mol)
C-C	C#C[C](C)C + [CH2]SC	285
C-S	C#CC(C)(C)C[S] + methyl radical, [CH3]	303
C-S	C#CC([CH2])(C)C + C[S]	308
C-C	C#C[C](C)CSC + methyl radical, [CH3]	313
C-H	C#CC(C)(C)CS[CH2] + hydrogen atom, [H]	391
C-H	C#CC(C)(C)[CH]SC + hydrogen atom, [H]	392
C-H	C#CC([CH2])(C)CSC + hydrogen atom, [H]	433
C-C	[C]#C + CSC[C](C)C	502
C-H	[C]#CC(C)(C)CSC + hydrogen atom, [H]	556

### Sc1cnco1

bond	radicals formed	bond dissociation enthalpy (kJ/mol)
S-H	[S]c1cnco1 + hydrogen atom, [H]	312
C-S	sulfanyl radical, [SH] + [c]1cnco1	401
C-H	Sc1cn[c]o1 + hydrogen atom, [H]	495
C-H	Sc1[c]nco1 + hydrogen atom, [H]	501